# Enthalpies of isomers of C8H15N, calculated (isolated molecules, 298.15 K, ±1.7 kJ/mol)

isomer,relative enthalpy (kJ/mol)
C=C[C@H]1CC[C@H](CN)C1,16.5
C=CC[C@H]1CC[C@@H]1CN,91.4
C=C(C)[C@H]1CC[C@H](N)C1,0.0
N[C@H]1CC[C@@H](C2CC2)C1,36.8
N[C@H]1CC[C@@H]1C1CCC1,100.9